# Geometry (computed, isolated molecules, Å, at the energy minimum)

18
C7H6N2O3
H -2.0332 1.3755 2.5427
O 1.5379 -0.9875 -1.9296
C -0.3272 1.4682 1.2405
N -1.1853 -0.9665 0.3051
C -1.4648 0.8897 1.7641
C -1.8584 -0.3423 1.2609
C 1.6359 1.6570 -0.1910
H -0.9469 -2.6209 -0.9591
H 2.1138 0.3502 -1.5105
O 1.8513 2.6967 0.3831
C 0.4101 0.8378 0.2300
H -2.7394 -0.8476 1.6334
H 0.0359 2.4225 1.5898
H 0.2261 -3.0489 -2.2045
C -0.0786 -0.4067 -0.2120
O 2.4179 1.2289 -1.1522
C 0.5293 -1.2810 -1.2887
N -0.1244 -2.4250 -1.5020

Structure: NC(=O)c1ncccc1C(=O)O